Bond dissociation enthalpies (computed, isolated molecules, 298.15 K, some bonds left out, ±0.5 kcal/mol):

**CN1CCC2CCCC21**

bond: radicals formed | bond dissociation enthalpy (kcal/mol)
C-N: [CH3] (methyl radical) + C1CC2CC[N]C2C1 | 79.3
C-H: CN1[CH]CC2CCCC21 + [H] (hydrogen atom) | 91.8
C-H: [CH2]N1CCC2CCCC21 + [H] (hydrogen atom) | 92.2
C-H: CN1CCC2CCC[C]21 + [H] (hydrogen atom) | 93.6
C-H: CN1CCC2[CH]CCC21 + [H] (hydrogen atom) | 98.2
C-H: CN1CC[C]2CCCC21 + [H] (hydrogen atom) | 99.0
C-H: CN1C[CH]C2CCCC21 + [H] (hydrogen atom) | 99.1
C-H: CN1CCC2C[CH]CC21 + [H] (hydrogen atom) | 99.3
C-H: CN1CCC2CC[CH]C21 + [H] (hydrogen atom) | 99.8

**CN1CCCCCC1**

C-N: [CH3] (methyl radical) + C1CCC[N]CC1 | 77.6
C-H: CN1[CH]CCCCC1 + [H] (hydrogen atom) | 89.4
C-H: [CH2]N1CCCCCC1 + [H] (hydrogen atom) | 90.8
C-H: CN1C[CH]CCCC1 + [H] (hydrogen atom) | 95.9
C-H: CN1CC[CH]CCC1 + [H] (hydrogen atom) | 96.1

**CN1CCCS1**

C-N: [CH3] (methyl radical) + C1C[N]SC1 | 58.9
C-H: CN1CC[CH]S1 + [H] (hydrogen atom) | 89.7
C-H: CN1[CH]CCS1 + [H] (hydrogen atom) | 91.3
C-H: [CH2]N1CCCS1 + [H] (hydrogen atom) | 93.5
C-H: CN1C[CH]CS1 + [H] (hydrogen atom) | 98.0

**CN1CCNC1**

C-N: [CH3] (methyl radical) + C1CNC[N]1 | 76.0
C-H: CN1[CH]NCC1 + [H] (hydrogen atom) | 90.0
C-H: CN1[CH]CNC1 + [H] (hydrogen atom) | 91.4
N-H: CN1CC[N]C1 + [H] (hydrogen atom) | 91.8
C-H: [CH2]N1CCNC1 + [H] (hydrogen atom) | 92.4
C-H: CN1C[CH]NC1 + [H] (hydrogen atom) | 93.6

**CNC(CO)C1CS1**

C-N: [CH3] (methyl radical) + [NH]C(CO)C1CS1 | 83.1
C-C: CN[CH]CO + [CH]1CS1 | 85.9
C-H: CN[C](CO)C1CS1 + [H] (hydrogen atom) | 93.0
C-H: CNC([CH]O)C1CS1 + [H] (hydrogen atom) | 93.2
C-H: [CH2]NC(CO)C1CS1 + [H] (hydrogen atom) | 94.0
N-H: C[N]C(CO)C1CS1 + [H] (hydrogen atom) | 96.5
C-O: [CH2]C(NC)C1CS1 + [OH] (hydroxyl radical) | 97.5
C-H: CNC(CO)[C]1CS1 + [H] (hydrogen atom) | 101.1
C-H: CNC(CO)C1[CH]S1 + [H] (hydrogen atom) | 102.0
O-H: CNC(C[O])C1CS1 + [H] (hydrogen atom) | 106.5

**CNC(N)c1ncon1**

C-N: C[NH] + N[CH]c1ncon1 | 66.9
C-N: CN[CH]c1ncon1 + [NH2] (amino radical) | 69.4
C-H: CN[C](N)c1ncon1 + [H] (hydrogen atom) | 76.5
C-N: [CH3] (methyl radical) + [NH]C(N)c1ncon1 | 84.6
C-H: [CH2]NC(N)c1ncon1 + [H] (hydrogen atom) | 92.9
N-H: C[N]C(N)c1ncon1 + [H] (hydrogen atom) | 97.5
N-H: CNC([NH])c1ncon1 + [H] (hydrogen atom) | 102.5
C-C: CN[CH]N + [c]1ncon1 | 104.1
C-H: CNC(N)c1n[c]on1 + [H] (hydrogen atom) | 117.9

**CNC1(C)CCCO1**

C-N: [CH3] (methyl radical) + CC1([NH])CCCO1 | 82.7
C-N: C[NH] + C[C]1CCCO1 | 82.9
C-C: CN[C]1CCCO1 + [CH3] (methyl radical) | 85.7
C-H: CNC1(C)CC[CH]O1 + [H] (hydrogen atom) | 93.4
C-H: [CH2]NC1(C)CCCO1 + [H] (hydrogen atom) | 94.4
N-H: C[N]C1(C)CCCO1 + [H] (hydrogen atom) | 96.2
C-H: CNC1(C)C[CH]CO1 + [H] (hydrogen atom) | 97.9
C-H: CNC1(C)[CH]CCO1 + [H] (hydrogen atom) | 98.5
C-H: [CH2]C1(NC)CCCO1 + [H] (hydrogen atom) | 103.1

**CNC1(N)CCC1**

C-N: [CH3] (methyl radical) + [NH]C1(N)CCC1 | 81.4
C-N: C[NH] + N[C]1CCC1 | 81.6
C-N: CN[C]1CCC1 + [NH2] (amino radical) | 84.4
C-H: [CH2]NC1(N)CCC1 + [H] (hydrogen atom) | 92.6
N-H: C[N]C1(N)CCC1 + [H] (hydrogen atom) | 95.7
N-H: CNC1([NH])CCC1 + [H] (hydrogen atom) | 100.4
C-H: CNC1(N)C[CH]C1 + [H] (hydrogen atom) | 100.7
C-H: CNC1(N)[CH]CC1 + [H] (hydrogen atom) | 100.8